Isomers of C14H24ClN3O4S (calculated, gas phase, 298.15 K, machine-learned potential, ±1.4 kJ/mol):

| isomer | relative enthalpy (kJ/mol) |
| --- | --- |
| CCN(c1cc(O)n(C)n1)[C@@H](Cl)S(=O)(=O)[C@@H]1CCO[C@@H](C)CC1 | 0.0 |
| CCN(c1cc(O)n(C)n1)[C@@H](Cl)S(=O)(=O)[C@@H]1CCO[C@H](C)CC1 | 2.3 |
| CCN(c1cc(O)n(C)n1)[C@@H](Cl)S(=O)(=O)[C@H]1CCO[C@H](C)CC1 | 5.1 |
| CCN(c1cc(O)n(C)n1)[C@@H](Cl)S(=O)(=O)[C@H]1CCO[C@@H](C)CC1 | 15.4 |